**Geometry and vibrations of FC(F)(F)O[C@@H]1CC[C@H](Oc2ccccc2)C1, C12H13F3O2, calculated (isolated molecules, Å, at the energy minimum)**

30
FC(F)(F)O[C@@H]1CC[C@H](Oc2ccccc2)C1 C12H13F3O2
F -1.396 -1.642 4.376
C -0.285 -2.488 -0.473
C -0.445 1.676 -1.575
H -1.472 -2.093 2.026
H -1.331 -0.827 -1.439
H -1.197 3.628 -2.022
O 0.674 -0.453 -1.171
C -0.552 -1.003 -0.695
H 0.356 -2.895 -1.251
C -0.915 -0.453 0.698
C -0.572 -1.578 1.689
H 2.955 3.002 -2.845
F 0.160 -0.219 4.816
C 0.673 0.846 -1.581
H -1.234 -3.028 -0.490
C 0.888 3.476 -2.491
H 1.335 -2.126 0.904
H 0.354 -3.526 1.366
H -1.400 1.326 -1.215
H 0.972 4.495 -2.840
C -0.625 -0.675 3.858
H -0.313 0.426 0.921
C 0.324 -2.534 0.922
C 2.002 2.637 -2.491
H 2.752 0.669 -2.035
C 1.899 1.332 -2.039
C -0.325 2.988 -2.033
O 0.138 -1.108 2.853
H -1.962 -0.164 0.766
F -1.459 0.310 3.491

Harmonic vibrations (cm^-1): 17, 26, 53, 64, 93, 113, 157, 218, 232, 299, 317, 345, 382, 421, 434, 469, 496, 521, 540, 590, 622, 633, 655, 680, 704, 716, 764, 806, 832, 839, 879, 890, 900, 919, 954, 978, 984, 997, 1011, 1020, 1034, 1049, 1092, 1103, 1111, 1142, 1171, 1181, 1195, 1204, 1210, 1251, 1268, 1281, 1300, 1322, 1323, 1330, 1345, 1358, 1362, 1374, 1391, 1430, 1477, 1487, 1491, 1507, 1533, 1636, 1652, 3048, 3060, 3069, 3075, 3079, 3130, 3131, 3136, 3184, 3191, 3204, 3212, 3219
Zero-point energy: 622 kJ/mol
Entropy at 298.15 K (vibrations below 60 cm^-1 counted as 60): 508.6 J/(mol K)
Rotational constants (GHz): 0.849, 0.229, 0.203